# Conformers, calculated (isolated molecules, atoms numbered as in the SMILES, hydrogens last, ±0.1 kcal/mol)

## C=CCN(C=O)Cc1ccc([N+](=O)[O-])cc1

conformer	shape	ΔE (kcal/mol)
1	C1-C2-C3-N4 -123°; C2-C3-N4-C5 -126°; C3-N4-C5-O6 -172°; C3-N4-C7-C8 69°; N4-C7-C8-C9 -115°	0.00
2	C1-C2-C3-N4 -123°; C2-C3-N4-C5 -125°; C3-N4-C5-O6 -172°; C3-N4-C7-C8 74°; N4-C7-C8-C9 -108°	0.00
3	C1-C2-C3-N4 11°; C2-C3-N4-C5 -109°; C3-N4-C5-O6 -175°; C3-N4-C7-C8 76°; N4-C7-C8-C9 68°	0.31
4	C1-C2-C3-N4 -11°; C2-C3-N4-C5 106°; C3-N4-C5-O6 176°; C3-N4-C7-C8 -80°; N4-C7-C8-C9 -70°	0.32
5	C1-C2-C3-N4 -116°; C2-C3-N4-C5 -110°; C3-N4-C5-O6 -1°; C3-N4-C7-C8 65°; N4-C7-C8-C9 -135°	0.84

## NCC/C=C\C[N+](=O)[O-]

conformer	shape	ΔE (kcal/mol)
1	H10-N1-C2-C3 -72°; N1-C2-C3-C4 67°; C2-C3-C4-C5 -92°; C4-C5-C6-N7 123°; C5-C6-N7-O8 -30°	0.00
2	H10-N1-C2-C3 171°; N1-C2-C3-C4 63°; C2-C3-C4-C5 -98°; C4-C5-C6-N7 -114°; C5-C6-N7-O8 107°	0.96
3	H10-N1-C2-C3 175°; N1-C2-C3-C4 56°; C2-C3-C4-C5 -123°; C4-C5-C6-N7 91°; C5-C6-N7-O8 -95°	1.51
4	H10-N1-C2-C3 -174°; N1-C2-C3-C4 180°; C2-C3-C4-C5 108°; C4-C5-C6-N7 -88°; C5-C6-N7-O8 92°	1.66
5	H10-N1-C2-C3 80°; N1-C2-C3-C4 72°; C2-C3-C4-C5 -93°; C4-C5-C6-N7 -115°; C5-C6-N7-O8 -78°	2.00

## F[C@]12CCCC[C@H]1CCC2

conformer	shape	ΔE (kcal/mol)
1	F1 on C2 equatorial; C10 on C2 axial; C8 on C7 equatorial	0.00
2	F1 on C2 axial; C10 on C2 equatorial; C8 on C7 axial	1.14
3	differs in other angles	3.12
4	differs in other angles	4.09

## F[C@]12CCCC[C@@H]1CCC2

conformer	shape	ΔE (kcal/mol)
1	F1 on C2 axial; C10 on C2 equatorial; C8 on C7 equatorial	0.00
2	differs in other angles	5.57

## Cc1cn(C)c(CCO)n1

conformer	shape	ΔE (kcal/mol)
1	N4-C6-C7-C8 -164°; C6-C7-C8-O9 -62°; C7-C8-O9-H22 60°; hydrogen bond O9-H···N10 2.02 Å	0.00
2	N4-C6-C7-C8 -101°; C6-C7-C8-O9 57°; C7-C8-O9-H22 -74°	2.80
3	N4-C6-C7-C8 -90°; C6-C7-C8-O9 67°; C7-C8-O9-H22 -173°	3.22
4	N4-C6-C7-C8 -179°; C6-C7-C8-O9 179°; C7-C8-O9-H22 -180°	4.10

## Clc1ccc(/C=C/C=C/Cc2ccccc2)cc1

conformer	shape	ΔE (kcal/mol)
1	C4-C5-C6-C7 4°; C6-C7-C8-C9 -180°; C8-C9-C10-C11 -1°; C9-C10-C11-C12 89°	0.00
2	C4-C5-C6-C7 -13°; C6-C7-C8-C9 177°; C8-C9-C10-C11 -5°; C9-C10-C11-C12 90°	0.11
3	C4-C5-C6-C7 -177°; C6-C7-C8-C9 -179°; C8-C9-C10-C11 -118°; C9-C10-C11-C12 -121°	0.17
4	C4-C5-C6-C7 175°; C6-C7-C8-C9 179°; C8-C9-C10-C11 -120°; C9-C10-C11-C12 54°	0.18
5	C4-C5-C6-C7 2°; C6-C7-C8-C9 -179°; C8-C9-C10-C11 121°; C9-C10-C11-C12 -63°	0.19